Reaction thermochemistry (computed, isolated molecules, 298.15 K, ±0.02 to 0.04 eV):

reaction: type, ΔH (eV), Gibbs energy of reaction (eV)
CC(C)(C)N1CC(S)CC1=O + ClCl = CC(C)(C)N1CC(S)(Cl)CC1=O + Cl: chlorination of a saturated carbon, -1.230, -1.198
CC(C)(C)N1CC(S)CC1=O + ClCl = CC(C)(C)N1C(=O)CC(S)C1Cl + Cl: chlorination of a saturated carbon, -1.496, -1.461
CC(C)(C)N1CC(S)CC1=O + C = CC + CC(C)N1CC(S)CC1=O: exchange of groups with methane, 0.141, 0.057
O=C(CC1CC1)Nc1cccc(O)c1 + ClCl = O=C(CC1CC1)Nc1cccc(O)c1Cl + Cl: chlorination of the aromatic ring, -1.305, -1.268
O=C(CC1CC1)Nc1cccc(O)c1 + ClCl = O=C(CC1(Cl)CC1)Nc1cccc(O)c1 + Cl: chlorination of a saturated carbon, -1.265, -1.223
O=C(CC1CC1)Nc1cccc(O)c1 + [H][H] = CC(C)CC(=O)Nc1cccc(O)c1: opening of the three-membered ring with hydrogen, -1.628, -1.280
O=C(CC1CC1)Nc1cccc(O)c1 + ClCl = O=C(CC1CC1Cl)Nc1cccc(O)c1 + Cl: chlorination of a saturated carbon, -1.236, -1.191
CCc1nc2ccc(Cc3ccccc3)cc2[nH]1 + C = CCc1nc2ccc(C)cc2[nH]1 + Cc1ccccc1: exchange of groups with methane, 0.138, -0.040
CCc1nc2ccc(Cc3ccccc3)cc2[nH]1 + ClCl = CC(Cl)c1nc2ccc(Cc3ccccc3)cc2[nH]1 + Cl: chlorination of a saturated carbon, -1.299, -1.258
CCc1nc2ccc(Cc3ccccc3)cc2[nH]1 + C = CC + Cc1nc2ccc(Cc3ccccc3)cc2[nH]1: exchange of groups with methane, 0.107, 0.055
CCc1nc2ccc(Cc3ccccc3)cc2[nH]1 + ClCl = CCc1nc2ccc(C(Cl)c3ccccc3)cc2[nH]1 + Cl: chlorination of a saturated carbon, -1.229, -1.196
N#CC(CO)OP(=O)(O)O + C = CC#N + O=P(O)(O)OCCO: exchange of groups with methane, -0.182, -0.204
N#CC(CO)OP(=O)(O)O = C=C(C#N)OP(=O)(O)O + O: loss of water, 0.454, -0.055
N#CC(CO)OP(=O)(O)O + O = NC(=O)C(CO)OP(=O)(O)O: addition of water to the C≡N bond, -1.061, -0.502
N#CC(CO)OP(=O)(O)O = N#CC(C=O)OP(=O)(O)O + [H][H]: loss of hydrogen from the alcohol, 0.987, 0.625
CC(=O)NCC=CC(=O)OO + O = CC(=O)NCC(O)CC(=O)OO: addition of water to the C=C bond, -0.545, -0.011
CC(=O)NCC=CC(=O)OO + [H][H] = CC(=O)NCCCC(=O)OO: hydrogenation of the C=C bond, -1.275, -0.896
CC(=O)NCC=CC(=O)OO + ClCl = CC(=O)NC(Cl)C=CC(=O)OO + Cl: chlorination of a saturated carbon, -1.277, -1.246
CC(=O)NCC=CC(=O)OO + BrBr = CC(=O)NCC(Br)C(Br)C(=O)OO: addition of bromine to the C=C bond, -1.024, -0.502
FCBCc1ccc(C(F)(F)F)cc1 + C = CBCF + Cc1ccc(C(F)(F)F)cc1: exchange of groups with methane, 0.073, -0.091
FCBCc1ccc(C(F)(F)F)cc1 + ClCl = FC(Cl)BCc1ccc(C(F)(F)F)cc1 + Cl: chlorination of a saturated carbon, -1.305, -1.273
FCBCc1ccc(C(F)(F)F)cc1 + ClCl = FCBCc1ccc(C(F)(F)F)cc1Cl + Cl: chlorination of the aromatic ring, -1.306, -1.261
FCBCc1ccc(C(F)(F)F)cc1 + ClCl = FCBC(Cl)c1ccc(C(F)(F)F)cc1 + Cl: chlorination of a saturated carbon, -1.156, -1.128
C#Cc1cccc2cc(C=C)[nH]c12 + [H][H] = C=Cc1cc2cccc(C=C)c2[nH]1: hydrogenation of the C#C bond to C=C, -1.704, -1.307
C#Cc1cccc2cc(C=C)[nH]c12 + Cl = C#Cc1cccc2cc(CCCl)[nH]c12: addition of hydrogen chloride to the C=C bond, -0.518, -0.041
C#Cc1cccc2cc(C=C)[nH]c12 + O[N+](=O)[O-] = C#Cc1cc([N+](=O)[O-])cc2cc(C=C)[nH]c12 + O: nitration of the aromatic ring with nitric acid, -1.360, -1.295
C#Cc1cccc2cc(C=C)[nH]c12 + C = C#Cc1cccc2cc(C)[nH]c12 + C=C: exchange of groups with methane, 0.334, 0.286
SC1NC1C1CC1 + ClCl = SC1NC1(Cl)C1CC1 + Cl: chlorination of a saturated carbon, -1.281, -1.254
SC1NC1C1CC1 + ClCl = SC1NC1C1(Cl)CC1 + Cl: chlorination of a saturated carbon, -1.289, -1.266
SC1NC1C1CC1 + [H][H] = CCCC1NC1S: opening of the three-membered ring with hydrogen, -1.536, -1.219
SC1NC1C1CC1 + [H][H] = CC(C)C1NC1S: opening of the three-membered ring with hydrogen, -1.589, -1.248